**Geometry (calculated, isolated molecules, Å, at the energy minimum)**

CC(C)C1=CCC[C@H]1c1ccncc1, C13H17N:

31
CC(C)C1=CCC[C@H]1c1ccncc1
C 1.0829 -0.9534 -2.7614
C 0.9807 -0.7066 -1.2635
C 2.3731 -0.6598 -0.6295
C 0.2155 0.5409 -0.9327
C -0.2378 1.4761 -1.7745
C -0.8667 2.6393 -1.0585
C -1.0877 2.0821 0.3554
C -0.0560 0.9443 0.5098
C -0.5371 -0.1804 1.3857
C -1.6184 -0.9761 1.0074
C -2.0340 -2.0029 1.8421
N -1.4577 -2.2919 3.0142
C -0.4261 -1.5269 3.3726
C 0.0648 -0.4765 2.6032
H 1.6134 -1.8850 -2.9555
H 0.0980 -1.0195 -3.2227
H 1.6335 -0.1480 -3.2496
H 0.4464 -1.5496 -0.8122
H 2.9463 0.1743 -1.0371
H 2.9160 -1.5816 -0.8376
H 2.3185 -0.5413 0.4523
H -0.1220 1.4421 -2.8488
H -0.1829 3.4929 -1.0503
H -1.7930 2.9797 -1.5213
H -0.9960 2.8321 1.1391
H -2.0885 1.6540 0.4216
H 0.8690 1.3363 0.9464
H -2.1256 -0.8037 0.0665
H -2.8698 -2.6297 1.5587
H 0.0335 -1.7645 4.3237
H 0.9075 0.1034 2.9565

Rotational constants (GHz): 1.043, 0.505, 0.420

CNc1cnsn1, C3H5N3S:

12
CNc1cnsn1
C 0.4653 1.6655 -0.7937
N -0.5226 0.7141 -0.3195
C -0.0857 -0.5049 0.1317
C -0.8951 -1.4440 0.8516
N -0.2763 -2.5675 1.1341
S 1.2331 -2.4516 0.5241
N 1.1350 -0.9446 -0.1083
H 0.9984 1.2353 -1.6370
H -0.0490 2.5638 -1.1224
H 1.1986 1.9235 -0.0267
H -1.2804 1.1028 0.2134
H -1.9214 -1.2925 1.1526

Rotational constants (GHz): 6.030, 1.650, 1.309

CP(C)[C@H](O)[C@@H](O)Cc1cccs1, C9H15O2PS:

28
CP(C)[C@H](O)[C@@H](O)Cc1cccs1
C 1.0983 -0.2806 2.9404
P 0.0198 0.6572 1.7916
C 0.6039 2.3607 2.1473
C 0.9543 0.3167 0.2233
O 2.3369 0.5939 0.3876
C 0.4279 1.0988 -0.9765
O 1.2751 0.8416 -2.0961
C -1.0439 0.8421 -1.3102
C -1.3638 -0.5952 -1.5803
C -1.8784 -1.5234 -0.7174
C -1.9942 -2.8196 -1.2929
C -1.5618 -2.8590 -2.5862
S -1.0280 -1.3180 -3.1113
H 2.1407 0.0147 2.8371
H 0.7642 -0.1032 3.9619
H 1.0051 -1.3466 2.7352
H 1.6830 2.4426 2.0274
H 0.3316 2.6070 3.1731
H 0.1083 3.0772 1.4934
H 0.8079 -0.7541 0.0225
H 2.6960 0.6611 -0.5047
H 0.5576 2.1642 -0.7801
H 1.1006 -0.0573 -2.3983
H -1.6584 1.1779 -0.4748
H -1.2951 1.4560 -2.1756
H -2.1570 -1.2767 0.2967
H -2.3854 -3.6799 -0.7724
H -1.5451 -3.6981 -3.2602

Rotational constants (GHz): 1.096, 0.380, 0.332

C=C(CO/C=C/C1CCC1)[Si](C)(C)C, C12H22OSi:

36
C=C(CO/C=C/C1CCC1)[Si](C)(C)C
C 0.9884 1.0553 3.2467
C 0.1623 0.5297 2.3342
C 0.5939 0.4916 0.8977
O 0.3040 -0.8013 0.3777
C 0.5532 -0.9782 -0.9436
C 1.0471 -0.0938 -1.8155
C 1.2614 -0.4343 -3.2467
C 2.6469 -0.1700 -3.8899
C 1.9189 0.2287 -5.1910
C 0.6563 0.4824 -4.3408
Si -1.5509 -0.1078 2.7748
C -1.5555 -1.9717 2.8520
C -2.0387 0.5782 4.4431
C -2.7408 0.4845 1.4616
H 1.9803 1.4074 2.9822
H 0.7012 1.1579 4.2850
H 1.6628 0.7021 0.7910
H 0.0379 1.2355 0.3153
H 0.2940 -1.9843 -1.2465
H 1.3090 0.9104 -1.5051
H 0.9652 -1.4685 -3.4356
H 3.1202 0.6954 -3.4246
H 3.3581 -0.9929 -3.9186
H 1.7859 -0.6307 -5.8466
H 2.3211 1.0572 -5.7685
H -0.3147 0.2115 -4.7498
H 0.6211 1.5147 -3.9906
H -1.2841 -2.3975 1.8870
H -2.5438 -2.3427 3.1304
H -0.8401 -2.3320 3.5925
H -3.0416 0.2378 4.7069
H -1.3627 0.2405 5.2298
H -2.0429 1.6684 4.4450
H -2.7963 1.5738 1.4388
H -2.4312 0.1394 0.4739
H -3.7460 0.1033 1.6477

Rotational constants (GHz): 1.451, 0.211, 0.203

C[Si](C)(C)n1ncc(COc2nc[nH]c2[N+](=O)[O-])c1Cl, C10H14ClN5O3Si:

34
C[Si](C)(C)n1ncc(COc2nc[nH]c2[N+](=O)[O-])c1Cl
C 2.4063 2.4900 2.2856
Si 2.6770 1.3217 0.8786
C 4.2470 0.3528 1.0868
C 2.6095 2.1816 -0.7649
N 1.3011 0.1708 0.9389
N 0.3064 0.3632 1.8631
C -0.5838 -0.5897 1.6390
C -0.2072 -1.4338 0.5728
C -0.9142 -2.5948 -0.0209
O -1.6382 -2.2315 -1.2200
C -2.7387 -1.5186 -1.0298
N -3.3511 -1.3603 0.1731
C -4.4158 -0.6114 -0.0671
N -4.5247 -0.2769 -1.3619
C -3.4527 -0.8474 -2.0050
N -3.2685 -0.6637 -3.3872
O -4.1032 0.0422 -3.9630
O -2.3096 -1.2031 -3.9181
C 0.9946 -0.8993 0.1683
Cl 2.0075 -1.4296 -1.1001
H 2.4035 1.9603 3.2370
H 1.4533 3.0072 2.1906
H 3.2070 3.2320 2.3038
H 4.2509 -0.1785 2.0389
H 4.3861 -0.3744 0.2884
H 5.1025 1.0307 1.0775
H 2.7126 1.4810 -1.5930
H 1.6637 2.7112 -0.8822
H 3.4159 2.9132 -0.8397
H -1.4775 -0.6478 2.2370
H -1.6018 -3.0415 0.6929
H -0.2100 -3.3431 -0.3726
H -5.1267 -0.2957 0.6756
H -5.2212 0.2833 -1.8226

Rotational constants (GHz): 0.513, 0.153, 0.146